## Geometry and vibrations, calculated (isolated molecules, Å, at the energy minimum)

### C1=C[C@@H](C2CC2)C1, C7H10

Harmonic vibrations (cm^-1): 87, 158, 195, 313, 420, 462, 675, 776, 830, 835, 874, 903, 919, 932, 951, 982, 1014, 1029, 1048, 1073, 1092, 1137, 1144, 1194, 1204, 1218, 1233, 1236, 1294, 1326, 1435, 1473, 1482, 1518, 1608, 3036, 3051, 3103, 3140, 3144, 3150, 3184, 3213, 3226, 3239
Zero-point energy: 392.1 kJ/mol
Entropy at 298.15 K (vibrations below 60 cm^-1 counted as 60): 337.8 J/(mol K)
Rotational constants (GHz): 7.115, 1.760, 1.532

17
C1=C[C@@H](C2CC2)C1 C7H10
H -2.39 -0.79 0.19
C -1.71 -0.77 1.03
H -0.76 0.65 -1.09
C -1.29 0.58 1.56
H 1.93 1.09 0.23
C 0.76 -0.90 -1.46
H 1.34 1.91 -1.23
H 0.47 -0.74 1.36
C 1.42 0.95 -0.72
H -1.85 -1.57 1.75
C -0.32 -0.27 0.79
H 0.43 -1.85 -1.84
C 0.08 0.15 -0.60
H -1.15 0.69 2.62
H -1.69 1.45 1.06
H 2.84 -0.39 -2.08
C 1.90 -0.20 -1.57

### CP(C)COC(=O)/C=C\[C@@H]1CO1, C8H13O3P

Harmonic vibrations (cm^-1): 16, 39, 58, 63, 84, 135, 158, 192, 197, 230, 251, 268, 274, 303, 323, 414, 467, 573, 680, 718, 729, 735, 774, 779, 835, 842, 849, 870, 915, 939, 942, 968, 975, 1012, 1017, 1096, 1130, 1158, 1178, 1216, 1258, 1260, 1270, 1316, 1322, 1339, 1367, 1466, 1466, 1472, 1473, 1483, 1485, 1526, 1699, 1772, 3036, 3038, 3055, 3108, 3110, 3127, 3127, 3130, 3130, 3163, 3205, 3207, 3220
Zero-point energy: 526.5 kJ/mol
Entropy at 298.15 K (vibrations below 60 cm^-1 counted as 60): 502.1 J/(mol K)
Rotational constants (GHz): 2.607, 0.272, 0.268

25
CP(C)COC(=O)/C=C\[C@@H]1CO1 C8H13O3P
H 4.29 -0.23 1.76
O 0.43 0.04 0.68
H 2.91 1.81 3.30
H 0.21 1.29 -1.39
O -3.90 0.41 -3.00
H -1.51 1.33 -3.05
H 3.03 0.07 0.55
H -2.66 -0.58 -4.41
H -3.85 -1.65 -3.52
O -1.42 -1.12 0.15
H 3.39 -1.59 1.09
C 3.31 -0.55 1.40
C -1.60 0.64 -2.21
C 1.97 1.42 2.89
C -0.63 0.63 -1.29
C -2.83 -0.18 -2.24
P 2.11 -0.41 2.78
H 1.17 1.68 3.58
H -3.12 -0.68 -1.33
H -0.30 -0.60 2.51
C 0.56 -0.77 1.86
H 1.78 1.88 1.93
C -0.62 -0.26 -0.11
H 0.54 -1.83 1.58
C -3.26 -0.75 -3.52

### CC(=O)NC1=NCCO1, C5H8N2O2

Harmonic vibrations (cm^-1): 60, 79, 104, 166, 181, 262, 338, 425, 553, 554, 640, 712, 722, 787, 863, 882, 953, 994, 1015, 1061, 1067, 1106, 1130, 1231, 1242, 1264, 1320, 1349, 1382, 1421, 1459, 1480, 1517, 1529, 1548, 1744, 1780, 3057, 3070, 3074, 3111, 3146, 3146, 3181, 3621
Zero-point energy: 360.8 kJ/mol
Entropy at 298.15 K (vibrations below 60 cm^-1 counted as 60): 389.2 J/(mol K)
Rotational constants (GHz): 4.356, 1.004, 0.830

17
CC(=O)NC1=NCCO1 C5H8N2O2
H 0.54 1.49 -2.28
C -1.17 2.00 -1.00
H 1.93 -1.59 0.12
N -0.03 -0.16 1.46
H -0.39 0.35 2.25
C 0.63 -1.34 1.80
N 0.05 -0.03 -0.92
O -0.87 1.61 0.35
C -0.25 0.41 0.24
C -0.35 1.02 -1.85
H -0.94 0.60 -2.67
H -2.24 1.89 -1.15
H 1.67 -3.04 1.14
H 0.43 -2.46 -0.01
C 1.20 -2.17 0.69
O 0.69 -1.64 2.97
H -0.89 3.05 -1.12

### CS/C=C/C=N\OC(F)(F)F, C5H6F3NOS

Harmonic vibrations (cm^-1): 31, 52, 65, 110, 157, 170, 235, 243, 259, 294, 428, 430, 462, 535, 572, 628, 641, 729, 753, 821, 866, 903, 923, 973, 982, 984, 994, 1162, 1242, 1245, 1282, 1297, 1316, 1349, 1362, 1476, 1490, 1611, 1679, 3049, 3140, 3158, 3163, 3176, 3236
Zero-point energy: 297.1 kJ/mol
Entropy at 298.15 K (vibrations below 60 cm^-1 counted as 60): 450.0 J/(mol K)
Rotational constants (GHz): 2.298, 0.337, 0.310

17
CS/C=C/C=N\OC(F)(F)F C5H6F3NOS
F 1.13 3.57 -1.55
H -0.59 -0.50 -2.51
O 1.02 1.53 -0.64
C -0.98 -1.67 2.45
F 2.23 3.07 0.24
H 0.10 -1.69 2.33
C 1.80 2.60 -0.92
C -0.50 -0.64 -0.33
C -0.19 -0.05 -1.61
H -1.25 -2.17 3.38
C -1.28 -1.73 -0.27
H -0.09 -0.17 0.55
F 2.85 2.29 -1.67
H -1.67 -2.17 -1.18
S -1.77 -2.61 1.13
N 0.53 0.99 -1.86
H -1.34 -0.65 2.46